## Bonds broken and formed (calculated, gas phase, 298.15 K, bond dissociation enthalpies in kJ/mol, machine-learned potential, ±2 kJ/mol)

COC(=O)C1CCN=N1 + OO (hydrogen peroxide) → O=C(O)C1CCN=N1 + COO (methyl hydroperoxide): ΔH -10.2 kJ/mol
  broken: C-O in COC(=O)C1CCN=N1 423.4, O-O in OO (hydrogen peroxide) 209.5
  formed: C-O in O=C(O)C1CCN=N1 458.8, O-O in COO (methyl hydroperoxide) 184.3